Computed proton affinities (isolated molecules, 298.15 K, from a machine-learned potential, ±0.02 eV)

CCOC1CSC(S)C1

ion formed	atom	proton affinity (eV)
CC[OH+]C1CSC(S)C1	O	8.952
CCOC1C[SH+]C(S)C1	S	8.900

CC1COC(C)S1

ion formed	atom	proton affinity (eV)
CC1COC(C)[SH+]1	S	8.776
CC1C[OH+]C(C)S1	O	8.379

CC(=O)C=CC1CO1

ion formed	atom	proton affinity (eV)
CC(=[OH+])C=CC1CO1	O	8.801
CC(=O)C=CC1C[OH+]1	O	8.191

CC(C)CC(O)CC#N

ion formed	atom	proton affinity (eV)
CC(C)CC(O)CC#[NH+]	N	8.399
CC(C)CC([OH2+])CC#N	O	8.050

C[Si](C)(C)CC=N

ion formed	atom	proton affinity (eV)
C[Si](C)(C)CC=[NH2+]	N	9.928

CC(C)C1CCC=C1N

ion formed	atom	proton affinity (eV)
CC(C)C1CCC=C1[NH3+]	N	9.269

O=C1CC1C1CO1

ion formed	atom	proton affinity (eV)
O=C1CC1C1C[OH+]1	O	8.211
[OH+]=C1CC1C1CO1	O	8.156